Electron affinities of radicals, calculated (gas phase, 298.15 K, machine-learned potential, ±0.02 eV)

radical: anion, electron affinity (eV)
- N#C[C]1CC(Cc2ccccc2)C(=O)O1: N#C[C-]1CC(Cc2ccccc2)C(=O)O1, 1.861
- C#C[CH]C(=O)C=CCC: C#C[CH-]C(=O)C=CCC, 2.128
- C#C[CH]C(=O)ON=COC: C#C[CH-]C(=O)ON=COC, 2.152
- [S]c1cc(-c2ccccc2)c(C2CC2)o1: [S-]c1cc(-c2ccccc2)c(C2CC2)o1, 2.169
- N#CC1C[C](Cc2ccccc2)C(=O)O1: N#CC1C[C-](Cc2ccccc2)C(=O)O1, 2.376
- C=CN(C)N(CC)C1=C[N]N=C1C(=O)OC: C=CN(C)N(CC)c1c[n-]nc1C(=O)OC, 2.853
- [C]#CCC(=O)C=CCC: [C-]#CCC(=O)C=CCC, 3.243
- [C]#CCC(=O)ON=COC: [C-]#CCC(=O)ON=COC, 3.374